Calculated isomers (gas phase, 298.15 K):

C10H11FO (±0.9 kJ/mol):

| isomer | ΔH relative to the lowest isomer listed (kJ/mol) |
| --- | --- |
| CO[C@H]1C[C@@H]1c1ccc(F)cc1 | 1.6 |
| CO[C@H]1C[C@H]1c1ccc(F)cc1 | 0.0 |

C15H17ClN4O3 (±1.4 kJ/mol):

| isomer | ΔH relative to the lowest isomer listed (kJ/mol) |
| --- | --- |
| N#C[C@@H]1CC[C@@H](/C=N\c2cncc(OCNC(=O)O)c2Cl)CC1 | 6.9 |
| N#C[C@@H]1CC[C@H](/C=N\c2cncc(OCNC(=O)O)c2Cl)CC1 | 5.1 |
| N#C[C@@H]1CC[C@H](/C=N/c2cncc(OCNC(=O)O)c2Cl)CC1 | 3.6 |
| N#C[C@@H]1CC[C@@H](/C=N/c2cncc(OCNC(=O)O)c2Cl)CC1 | 0.0 |

C18H34ClNOS (±1.3 kJ/mol):

| isomer | ΔH relative to the lowest isomer listed (kJ/mol) |
| --- | --- |
| CS[C@H](Cl)O[C@H]1CC[C@H](C(C)(C)CC[C@H]2CCCCNC2)C1 | 8.3 |
| CS[C@H](Cl)O[C@H]1CC[C@@H](C(C)(C)CC[C@@H]2CCCCNC2)C1 | 4.0 |
| CS[C@H](Cl)O[C@@H]1CC[C@H](C(C)(C)CC[C@@H]2CCCCNC2)C1 | 0.5 |
| CS[C@H](Cl)O[C@@H]1CC[C@H](C(C)(C)CC[C@H]2CCCCNC2)C1 | 0.0 |

C11H15N3O2S (±1.1 kJ/mol):

| isomer | ΔH relative to the lowest isomer listed (kJ/mol) |
| --- | --- |
| Cc1nnc(/C=C/O)c(N)c1S[C@H]1C[C@H]1CO | 39.9 |
| Cc1nnc(/C=C/O)c(N)c1S[C@H]1C[C@@H]1CO | 32.0 |
| Cc1nnc(/C=C\O)c(N)c1S[C@H]1C[C@H]1CO | 1.8 |
| Cc1nnc(/C=C\O)c(N)c1S[C@H]1C[C@@H]1CO | 0.0 |

C13H18N4O3 (±1.3 kJ/mol):

| isomer | ΔH relative to the lowest isomer listed (kJ/mol) |
| --- | --- |
| O=C(Nc1ncon1)[C@H]1CCC[C@H]2CC[C@@H](/C=N/O)[C@H]21 | 30.0 |
| O=C(Nc1ncon1)[C@H]1CCC[C@@H]2CC[C@H](/C=N\O)[C@H]21 | 5.2 |
| O=C(Nc1ncon1)[C@H]1CCC[C@H]2CC[C@H](/C=N/O)[C@@H]21 | 4.6 |
| O=C(Nc1ncon1)[C@H]1CCC[C@H]2CC[C@@H](/C=N/O)[C@@H]21 | 0.0 |

C6H13N3O (±0.8 kJ/mol):

| isomer | ΔH relative to the lowest isomer listed (kJ/mol) |
| --- | --- |
| CC(=O)NC/C=N\CCN | 13.3 |
| CC(=O)NC/C=N/CCN | 0.0 |

C8H11NO2 (±2 kJ/mol):

| isomer | ΔH relative to the lowest isomer listed (kJ/mol) |
| --- | --- |
| CC[C@@H]1C=C[C@H]([N+](=O)[O-])C=C1 | 356.2 |
| C=C[C@H](C=O)N/C=C/[C@H]1CO1 | 305.2 |
| C=CCCC(=O)OCCC#N | 82.4 |
| O=C1C[C@H](C2CCC2)C(=O)N1 | 0.0 |

C7H8O2S (±1.9 kJ/mol):

| isomer | ΔH relative to the lowest isomer listed (kJ/mol) |
| --- | --- |
| C#CCOC(=S)CC(C)=O | 184.1 |
| CSC(=O)Cc1ccco1 | 0.0 |